# Heats of reaction, calculated (gas phase, 298.15 K, machine-learned potential, ±3 kJ/mol)

reaction: type | ΔH (kJ/mol) | Gibbs energy of reaction (kJ/mol)
OCc1ccc(C2CC2)[nH]1 + O[N+](=O)[O-] (nitric acid) → O=[N+]([O-])c1cc(C2CC2)[nH]c1CO + O (water): nitration of the aromatic ring with nitric acid | -137.7 | -128.2
OCc1ccc(C2CC2)[nH]1 + O[N+](=O)[O-] (nitric acid) → O=[N+]([O-])c1cc(CO)[nH]c1C1CC1 + O (water): nitration of the aromatic ring with nitric acid | -131.7 | -124.8
OCc1ccc(O)[nH]1 + O[N+](=O)[O-] (nitric acid) → O=[N+]([O-])c1cc(CO)[nH]c1O + O (water): nitration of the aromatic ring with nitric acid | -160.4 | -150.6
OCc1ccc(O)[nH]1 + O[N+](=O)[O-] (nitric acid) → O=[N+]([O-])c1cc(O)[nH]c1CO + O (water): nitration of the aromatic ring with nitric acid | -135.5 | -128.9
Oc1ccc(Cc2ccccc2)[nH]1 + ClCl (chlorine) → Oc1[nH]c(Cc2ccccc2)cc1Cl + Cl (hydrogen chloride): chlorination of the aromatic ring | -118.6 | -115.0
Oc1ccc(Cc2ccccc2)[nH]1 + ClCl (chlorine) → Oc1ccc(Cc2ccccc2Cl)[nH]1 + Cl (hydrogen chloride): chlorination of the aromatic ring | -126.2 | -122.3
Oc1ccc(F)[nH]1 + ClCl (chlorine) → Oc1cc(Cl)c(F)[nH]1 + Cl (hydrogen chloride): chlorination of the aromatic ring | -105.2 | -104.2
Oc1ccc(F)[nH]1 + O[N+](=O)[O-] (nitric acid) → O=[N+]([O-])c1cc(O)[nH]c1F + O (water): nitration of the aromatic ring with nitric acid | -115.2 | -108.8
Oc1ccc(O)[nH]1 + O[N+](=O)[O-] (nitric acid) → O=[N+]([O-])c1cc(O)[nH]c1O + O (water): nitration of the aromatic ring with nitric acid | -163.9 | -154.3
Oc1ccc(O)[nH]1 + ClCl (chlorine) → Oc1cc(Cl)c(O)[nH]1 + Cl (hydrogen chloride): chlorination of the aromatic ring | -117.3 | -116.7
Oc1ccc(S)[nH]1 + ClCl (chlorine) → Oc1cc(Cl)c(S)[nH]1 + Cl (hydrogen chloride): chlorination of the aromatic ring | -113.5 | -112.2
Oc1ccc(S)[nH]1 + ClCl (chlorine) → Oc1[nH]c(S)cc1Cl + Cl (hydrogen chloride): chlorination of the aromatic ring | -116.4 | -114.3